Computed conformers of NNC(F)(F)Cc1cncnc1F (isolated molecules, atoms numbered as in the SMILES, hydrogens last, ±0.4 kJ/mol)

{"conformer": "1", "shape": "H14-N1-N2-C3 83°; N1-N2-C3-F4 51°; N2-C3-C6-C7 58°; C3-C6-C7-C8 89°", "delta_e_kj_per_mol": 0.00}
{"conformer": "2", "shape": "H14-N1-N2-C3 -87°; N1-N2-C3-F4 -166°; N2-C3-C6-C7 61°; C3-C6-C7-C8 86°", "delta_e_kj_per_mol": 1.28}
{"conformer": "3", "shape": "H14-N1-N2-C3 -83°; N1-N2-C3-F4 -50°; N2-C3-C6-C7 62°; C3-C6-C7-C8 78°", "delta_e_kj_per_mol": 4.21}
{"conformer": "4", "shape": "H14-N1-N2-C3 83°; N1-N2-C3-F4 56°; N2-C3-C6-C7 69°; C3-C6-C7-C8 -87°", "delta_e_kj_per_mol": 6.01}
{"conformer": "5", "shape": "H14-N1-N2-C3 89°; N1-N2-C3-F4 164°; N2-C3-C6-C7 -66°; C3-C6-C7-C8 87°", "delta_e_kj_per_mol": 9.61}